**Electron affinities of radicals, computed (isolated molecules, 298.15 K, ±0.6 kcal/mol)**

| radical | anion | electron affinity (kcal/mol) |
| --- | --- | --- |
| COC(C[CH]C#N)OC | COC(C[CH-]C#N)OC | 36.3 |
| CCCC=N[CH]S(C)(=O)=O | CCCC=N[CH-]S(C)(=O)=O | 48.7 |
| [CH2]S(=O)(=O)CN=CCCC | [CH2-]S(=O)(=O)CN=CCCC | 53.0 |
| [CH2]S(=O)(=O)c1cocc1C1CC1 | [CH2-]S(=O)(=O)c1cocc1C1CC1 | 55.0 |
| [CH2]S(=O)(=O)c1nc(C(=O)O)c(NC(=O)c2nnn[nH]2)cc1B(O)O | [CH2-]S(=O)(=O)c1nc(C(=O)O)c(NC(=O)c2nnn[nH]2)cc1B(O)O | 67.9 |
| [C]#Cc1cncc(N(C)C)c1 | [C-]#Cc1cncc(N(C)C)c1 | 75.5 |
| [NH]C(=O)c1nc(-c2ccccc2)cs1 | [NH-]C(=O)c1nc(-c2ccccc2)cs1 | 78.1 |
| CS(=O)(=O)c1nc(C(=O)O)c(NC(=O)c2nnn[nH]2)cc1B([O])O | CS(=O)(=O)c1nc(C(=O)O)c(NC(=O)c2nnn[nH]2)cc1B([O-])O | 99.8 |
| CS(=O)(=O)c1nc(C(=O)O)c([N]C(=O)c2nnn[nH]2)cc1B(O)O | CS(=O)(=O)c1nc(C(=O)O)c([N-]C(=O)c2nnn[nH]2)cc1B(O)O | 101.2 |
| CS(=O)(=O)c1nc(C([O])=O)c(NC(=O)c2nnn[nH]2)cc1B(O)O | CS(=O)(=O)c1nc(C(=O)[O-])c(NC(=O)c2nnn[nH]2)cc1B(O)O | 113.2 |
| CS(=O)(=O)c1nc(C(=O)O)c(NC(=O)C2=NN=N[N]2)cc1B(O)O | CS(=O)(=O)c1nc(C(=O)O)c(NC(=O)c2nnn[n-]2)cc1B(O)O | 118.2 |